## Heats of reaction (computed, gas phase, 298.15 K, machine-learned potential, ±0.6 kcal/mol)

reaction                                                                   type                                             ΔH (kcal/mol)  ΔG (kcal/mol)  log10 K
CC(=O)N=COC(C)=O + ClCl ⇌ CC(=O)OC=NC(=O)CCl + Cl                          chlorination of a saturated carbon               -24.2          -23.2          17.0
CC(=O)N=COC(C)=O + [H][H] ⇌ CC(=O)NCOC(C)=O                                hydrogenation of the C=N bond                    -33.3          -24.6          18.1
CC(=O)N=COC(C)=O + O ⇌ CC(=O)N=CO + CC(=O)O                                hydrolysis of the C(=O)-O bond                   -10.5          -10.9          8.0
CC(=O)N=COC(C)=O + C ⇌ CC + CC(=O)OC=NC=O                                  exchange of groups with methane                  11.1           10.3           -7.6
CC(=O)N=COC(C)=O + ClCl ⇌ CC(=O)N=COC(=O)CCl + Cl                          chlorination of a saturated carbon               -21.2          -20.4          14.9
CC(=O)N=COc1ccccc1 + O[N+](=O)[O-] ⇌ CC(=O)N=COc1ccccc1[N+](=O)[O-] + O    nitration of the aromatic ring with nitric acid  -26.4          -24.4          17.9
CC(=O)N=COc1ccccc1 + ClCl ⇌ CC(=O)N=COc1cccc(Cl)c1 + Cl                    chlorination of the aromatic ring                -28.8          -28.1          20.6
CC(=O)N=COc1ccccc1 + ClCl ⇌ O=C(CCl)N=COc1ccccc1 + Cl                      chlorination of a saturated carbon               -24.3          -23.4          17.2
CC(=O)N=COc1ccccc1 + O[N+](=O)[O-] ⇌ CC(=O)N=COc1cccc([N+](=O)[O-])c1 + O  nitration of the aromatic ring with nitric acid  -29.4          -27.7          20.3
CC(=O)N=COc1ccccc1 + C ⇌ CC + O=CN=COc1ccccc1                              exchange of groups with methane                  10.4           9.7            -7.1
CC(=O)N=COc1ccccc1 + [H][H] ⇌ CC(=O)NCOc1ccccc1                            hydrogenation of the C=N bond                    -27.4          -18.5          13.5
CC(=O)N=COc1ccccc1 + ClCl ⇌ CC(=O)N=COc1ccc(Cl)cc1 + Cl                    chlorination of the aromatic ring                -28.8          -28.1          20.6
CC(=O)N=C[SiH3] + C ⇌ CC + O=CN=C[SiH3]                                    exchange of groups with methane                  11.2           10.2           -7.5
CC(=O)N=C[SiH3] + [H][H] ⇌ CC(=O)NC[SiH3]                                  hydrogenation of the C=N bond                    -35.6          -28.1          20.6
CC(=O)N=C[SiH3] + ClCl ⇌ O=C(CCl)N=C[SiH3] + Cl                            chlorination of a saturated carbon               -23.5          -24.2          17.8